Conformers, computed (gas phase, atoms numbered as in the SMILES, hydrogens last, machine-learned potential, ±0.4 kJ/mol)

CC[C@@H]1CCCC[C@@H]2NN[C@@H]3COCS[C@@]123:

{"conformer": "1", "shape": "C1-C2-C3-C4 -65°; N10 on C11 equatorial; C3 on C16 axial; C8 on C16 equatorial", "energy_above_the_lowest_kj_per_mol": 0.0}
{"conformer": "2", "shape": "C1-C2-C3-C4 -120°", "energy_above_the_lowest_kj_per_mol": 17.5}
{"conformer": "3", "shape": "C1-C2-C3-C4 -149°; N10 on C11 equatorial; C3 on C16 axial; C8 on C16 equatorial", "energy_above_the_lowest_kj_per_mol": 19.5}
{"conformer": "4", "shape": "C1-C2-C3-C4 38°; N10 on C11 equatorial; C3 on C16 axial; C8 on C16 equatorial", "energy_above_the_lowest_kj_per_mol": 23.4}

CC[C@@H]1CCCC[C@@H]2NN[C@H]3COCS[C@@]123:

{"conformer": "1", "shape": "C1-C2-C3-C4 -54°", "energy_above_the_lowest_kj_per_mol": 0.0}
{"conformer": "2", "shape": "C1-C2-C3-C4 -102°", "energy_above_the_lowest_kj_per_mol": 0.3}
{"conformer": "3", "shape": "C1-C2-C3-C4 -72°", "energy_above_the_lowest_kj_per_mol": 11.1}